Geometry (calculated, isolated molecules, Å, at the energy minimum):

26
C12H14
H 0.250 -2.845 -0.224
C 0.414 3.163 0.152
H 0.505 4.214 0.389
H 0.144 -0.578 -0.724
C -0.204 -3.108 0.731
C -1.424 -0.209 -2.924
H -0.777 3.507 -1.601
C 0.192 0.470 -0.467
H 0.415 -3.883 1.184
C 1.019 2.215 0.963
C 0.898 0.850 0.673
H 1.662 -1.907 2.624
H -1.581 1.864 -3.066
C -0.308 2.765 -0.967
H 2.515 0.155 1.944
C -0.303 -1.888 1.646
C 1.039 -1.307 1.968
C -1.183 1.033 -2.494
H -2.000 -0.376 -3.822
H -0.776 -2.192 2.583
H -1.188 -3.532 0.538
H -1.064 -1.084 -2.402
C -0.424 1.413 -1.295
H -0.947 -1.133 1.197
H 1.583 2.524 1.834
C 1.543 -0.134 1.560

Structure: C=Cc1cccc(/C=C\CC)c1

24
C7H12O4S
C 0.006 -2.332 0.383
C 2.440 1.496 0.597
O -1.596 0.422 -1.644
O 0.764 -1.137 0.310
C -1.406 -2.149 -0.151
C -2.005 -0.830 0.347
H -1.412 -2.144 -1.243
H 2.412 2.449 1.121
C -0.636 1.405 0.272
S 1.815 1.743 -1.066
H 0.301 3.287 -0.114
H -2.021 -2.988 0.175
H 0.512 -3.149 -0.136
H 3.468 1.163 0.479
C -1.432 0.311 -0.449
H 1.063 -0.941 -0.593
H -0.036 -2.585 1.442
H 1.851 0.740 1.110
H -3.082 -0.824 0.174
O 1.696 0.403 -1.701
O -0.681 1.537 1.473
H -1.815 -0.683 1.408
C 0.148 2.335 -0.620
H -0.354 2.472 -1.574

Structure: C[S@@](=O)CC(=O)C(=O)CCCO

25
C11H11NO2
C 1.376 1.289 -2.100
C -2.256 -2.731 0.682
C -0.262 -1.651 -0.146
C 2.149 2.026 -1.046
C -1.984 -0.350 0.956
C 1.041 0.963 0.903
H -0.652 -3.748 -0.321
H 0.038 2.819 -2.274
N 0.429 2.025 -2.745
H -3.698 -1.450 1.626
O 1.660 0.152 -2.421
H 2.920 2.689 -1.418
H -2.336 0.613 1.297
H 0.689 -1.669 -0.659
O -0.030 0.715 0.085
C 1.184 0.469 2.138
C 2.025 1.839 0.272
C -2.737 -1.507 1.135
H 0.464 -0.207 2.572
H 2.712 2.335 0.945
H -0.174 1.516 -3.370
C -1.021 -2.799 0.042
H -2.844 -3.627 0.821
C -0.756 -0.440 0.320
H 2.062 0.732 2.705

Structure: C=C(/C=C\C(N)=O)Oc1ccccc1

18
C8H10
H 3.083 0.526 -0.698
C -2.453 0.364 -0.801
C 2.048 0.238 -0.536
H 3.729 0.454 1.598
H 1.839 -0.666 -1.109
C 0.420 -0.381 1.308
H -2.280 1.335 -0.354
C -1.552 -0.710 -0.398
H -4.100 1.010 -1.951
H 0.232 -0.539 2.365
H -1.715 -1.689 -0.837
C 2.722 0.162 1.859
C -0.567 -0.552 0.458
C -3.451 0.193 -1.674
H 1.398 1.020 -0.930
H -3.637 -0.772 -2.127
C 1.778 0.013 0.920
H 2.503 -0.006 2.905

Structure: C=CC=C=CC(=C)C

41
C14H18BrN3O5
H -1.755 2.812 -3.034
N 0.455 0.864 -0.362
H 1.280 -1.438 -1.580
H 0.826 -6.819 2.435
H -1.882 4.564 -2.807
O 0.789 -2.809 -0.185
C 0.072 -0.499 -0.053
C -0.042 3.783 -2.178
O 0.670 -4.769 2.720
C 0.327 -6.110 3.089
O -0.173 -5.198 0.679
C 0.661 -2.987 1.204
O -3.391 2.306 0.438
H -3.914 1.501 0.424
H -2.092 4.142 -0.252
H -0.512 -2.250 2.855
N 0.737 2.736 -1.709
C 2.024 3.202 -1.525
H -1.395 -2.422 1.333
C -1.518 3.636 -2.365
H 0.663 -6.226 4.112
H 0.720 -0.312 1.980
H 2.955 5.140 -1.840
N -2.868 2.342 -0.867
C -2.200 3.409 -1.050
C 0.759 4.891 -2.262
C 0.248 1.391 -1.582
H 0.952 1.408 0.322
C 2.075 4.524 -1.863
H 0.430 5.869 -2.568
H -0.748 -6.257 3.017
H 1.608 -2.751 1.705
C 0.340 -4.444 1.457
H 2.103 -1.216 -0.019
H -0.841 -0.714 -0.609
C -0.448 -2.105 1.777
O -0.328 0.847 -2.493
H -1.001 -0.006 1.749
C 1.151 -1.479 -0.501
Br 3.437 2.089 -1.030
C -0.173 -0.645 1.439

Structure: COC(=O)[C@@H]1CC[C@@H](NC(=O)n2c(Br)ccc2C/C=N/O)CO1

41
C14H18BrN3O5
O 1.485 0.990 1.484
Br -0.095 -1.458 -1.957
C -1.456 2.015 0.662
H -3.746 -0.363 -4.229
N 5.734 0.591 1.681
H -1.449 1.081 -1.283
H -3.330 -2.029 -3.732
C 0.964 0.061 0.902
H 7.199 1.731 1.519
N 1.761 -0.881 0.188
O -4.836 1.009 -2.309
C 3.049 -1.234 0.603
H -4.955 -1.364 -3.408
C 1.464 -1.635 -0.943
H -2.071 2.725 1.220
C -2.130 1.663 -0.660
C -3.388 0.833 -0.411
H 3.923 1.475 1.245
C 4.469 0.588 1.549
O -3.113 -0.310 0.383
C -1.281 0.763 1.522
H 4.486 -2.653 -0.184
H -4.150 1.447 0.082
H -0.899 1.038 2.505
C 2.528 -2.430 -1.246
H -2.528 -0.859 2.229
O -3.391 -0.709 -2.211
H -2.400 2.564 -1.211
N -0.357 -0.191 0.927
H 3.016 -0.525 2.623
C 3.521 -2.182 -0.260
O 6.258 1.861 1.385
H -0.487 2.483 0.494
C -2.620 0.063 1.659
C -3.895 -1.139 -3.483
C 3.733 -0.688 1.819
H 2.583 -3.094 -2.090
H 4.457 -1.431 2.148
H -0.746 -0.922 0.354
C -3.978 0.391 -1.732
H -3.330 0.726 2.165

Structure: COC(=O)[C@@H]1CC[C@H](NC(=O)n2c(Br)ccc2C/C=N/O)CO1